Calculated geometry (gas phase, Å, at the energy minimum)

CC(=O)NCS(=O)(=O)c1csnn1, C5H7N3O3S2:

Rotational constants (GHz): 0.769, 0.680, 0.445

20
CC(=O)NCS(=O)(=O)c1csnn1
H 2.599 -2.148 0.402
S -0.133 2.011 -0.364
H 1.290 2.073 1.463
H -0.142 1.051 1.799
H 1.211 -3.199 0.776
C -2.523 0.642 -0.674
N -1.550 -1.225 -1.923
C -1.182 0.717 -0.933
O -0.324 -1.256 1.430
S -3.075 -0.794 -1.345
C 0.642 1.284 1.083
H 1.283 -2.335 -0.767
C 0.757 -1.133 0.888
N -0.670 -0.338 -1.630
H 2.149 0.178 0.140
C 1.524 -2.279 0.295
O -0.983 3.074 0.079
N 1.363 0.096 0.761
H -3.128 1.356 -0.141
O 0.892 2.225 -1.338

CC(=O)NCS(=O)(=O)c1nn(C)cc1NO, C7H12N4O4S:

Rotational constants (GHz): 0.546, 0.472, 0.437

28
CC(=O)NCS(=O)(=O)c1nn(C)cc1NO
H -0.274 0.485 4.074
H 0.908 3.053 -1.673
N 1.259 0.986 -1.548
N -2.048 -1.096 -0.991
C -1.457 -0.522 0.142
H 1.071 -0.381 3.298
H 2.398 -1.154 -2.461
H -1.139 -2.173 1.624
H 2.780 -1.864 -0.875
C 1.797 0.010 -0.744
O -1.583 1.586 -2.021
N -0.648 -0.168 2.150
C -0.007 -0.349 3.435
C 0.745 2.205 -1.009
S -1.038 2.114 -0.793
H 1.182 2.388 -0.030
H -0.356 -1.280 3.873
C -1.110 -1.141 1.327
N -0.668 1.036 1.602
C -1.164 0.836 0.376
H -2.041 -2.941 -1.417
O -1.482 3.369 -0.280
O 2.043 0.200 0.431
C 2.046 -1.301 -1.442
H -1.942 -0.461 -1.776
H 0.951 0.724 -2.469
H 1.111 -1.863 -1.474
O -1.335 -2.297 -1.334

CC(=O)NCSC1CCC1, C7H13NOS:

Rotational constants (GHz): 1.682, 0.743, 0.608

23
CC(=O)NCSC1CCC1
H -0.296 -0.418 3.383
C 0.432 1.276 1.481
C 0.625 -0.967 -3.170
N -1.261 -0.456 -1.730
H 0.002 -1.810 -3.462
H -1.574 1.277 -0.691
H 1.563 1.244 3.444
C -1.968 0.264 -0.703
H -1.529 -1.407 -1.906
S -1.821 -0.468 0.947
H -3.033 0.293 -0.924
C -0.075 -0.160 1.230
H 0.926 -0.414 -4.055
C -0.067 -0.019 -2.222
C 1.395 0.678 2.532
H -0.346 1.873 1.957
H 0.845 1.807 0.629
H 2.355 0.420 2.088
C 0.468 -0.556 2.617
H 0.913 -1.542 2.723
H 1.526 -1.340 -2.687
H 0.507 -0.637 0.441
O 0.414 1.060 -1.923

CC(=O)NCSc1cc([Si](C)(C)C)on1, C9H16N2O2SSi:

Rotational constants (GHz): 1.093, 0.192, 0.180

31
CC(=O)NCSc1cc([Si](C)(C)C)on1
H -3.248 1.123 -1.483
H -0.591 2.502 -5.734
C -2.626 1.965 -1.771
H 2.343 -1.272 4.440
H -0.238 -3.651 1.918
C -0.343 2.095 -4.758
H 2.328 0.189 3.456
C -0.958 0.998 0.133
H -0.271 1.011 -4.816
H 0.031 1.441 2.102
O -1.806 3.696 -3.748
H 0.678 -3.823 3.417
C -1.375 2.558 -3.764
Si 1.210 -1.690 2.293
C 0.126 -3.116 2.796
H 2.349 -2.814 0.415
H -0.740 -2.772 3.363
H 3.281 -2.971 1.905
H -3.236 2.820 -2.048
C 2.674 -2.285 1.311
H -1.297 0.739 -2.798
C -0.187 0.752 1.306
S -1.712 2.509 -0.289
C 0.195 -0.549 1.196
H 0.871 -0.311 4.322
N -1.028 -0.067 -0.629
N -1.800 1.607 -2.879
H 3.308 -1.454 1.002
H 0.624 2.498 -4.461
C 1.734 -0.673 3.762
O -0.301 -1.057 0.042

CC(=O)NCSc1cccc([Si](C)(C)C)c1C(C)C, C15H25NOSSi:

Rotational constants (GHz): 0.454, 0.248, 0.213

44
CC(=O)NCSc1cccc([Si](C)(C)C)c1C(C)C
C -2.731 -2.236 -1.619
N 2.956 1.877 1.459
S 3.253 -0.316 -0.181
C 1.650 1.436 -1.437
Si -2.463 -0.655 -0.650
C -2.736 -0.924 1.182
H 3.557 2.498 0.946
C 0.459 -0.499 -0.554
H 0.674 -2.899 -1.863
O 0.842 1.574 2.223
H -3.752 -2.592 -1.467
C 1.690 2.310 1.756
H -3.703 0.758 -2.298
H -3.785 -1.164 1.369
H -4.749 0.154 -1.019
H 0.765 4.162 2.225
H 1.986 -2.011 1.543
C 1.427 3.764 1.462
H -2.600 -2.053 -2.687
H 0.545 -2.946 1.917
C 0.464 2.000 -1.875
C 1.656 0.214 -0.760
H -2.496 -0.012 1.730
H 0.519 -1.185 2.101
H 2.555 -0.004 2.121
H -0.637 -2.171 0.066
H 2.340 4.356 1.420
H 0.960 -3.923 -0.451
H 0.920 3.828 0.500
H 4.283 0.313 1.834
C -0.756 0.093 -0.971
C 0.899 -2.005 1.492
C 3.272 0.482 1.468
H 2.595 1.931 -1.615
H -2.053 -3.039 -1.335
H -2.130 -1.727 1.600
C 1.099 -2.921 -0.859
C 0.415 -1.894 0.045
H -1.654 1.793 -1.936
C -0.727 1.336 -1.617
C -3.759 0.566 -1.226
H -3.683 1.520 -0.703
H 2.168 -2.732 -0.932
H 0.467 2.944 -2.401

CC(=O)NCSc1nc(F)nc(SC/C=N/O)n1, C8H10FN5O2S2:

Rotational constants (GHz): 0.414, 0.272, 0.188

28
CC(=O)NCSc1nc(F)nc(SC/C=N/O)n1
C -2.302 0.181 -0.314
H 1.328 -3.118 1.717
C -1.810 2.101 1.058
C -0.534 -0.401 -2.328
O -2.823 2.666 0.687
F 1.388 -1.213 -5.025
C 1.036 -1.873 -1.706
H 0.124 -2.085 0.915
C 0.923 -1.183 -3.798
O 2.247 1.027 1.932
N 0.007 -1.115 -1.332
S -1.923 0.601 -2.046
H -1.310 3.528 2.550
H -0.026 3.213 1.383
C -0.810 2.748 1.984
S 1.831 -2.925 -0.559
N -0.097 -0.383 -3.594
N 1.546 -1.961 -2.937
H 1.692 1.810 1.974
H -2.223 -0.896 -0.212
N -1.492 0.835 0.660
N 1.354 0.025 1.546
H -0.369 2.022 2.666
C 1.949 -1.096 1.444
H 3.016 -1.176 1.636
H -3.333 0.502 -0.190
H -0.575 0.463 0.874
C 1.185 -2.298 1.014